Computed conformers (gas phase, atoms numbered as in the SMILES, hydrogens last, from a machine-learned potential, ±0.4 kJ/mol)

O=CC[C@@H](CC1CCC1)c1ccccc1:

{"conformer": "1", "shape": "O1-C2-C3-C4 7°; C2-C3-C4-C5 72°; C3-C4-C5-C6 -172°; C4-C5-C6-C7 171°; C3-C4-C10-C11 -62°", "energy_above_the_lowest_kj_per_mol": 0.0}
{"conformer": "2", "shape": "O1-C2-C3-C4 6°; C2-C3-C4-C5 73°; C3-C4-C5-C6 -171°; C4-C5-C6-C7 -75°; C3-C4-C10-C11 -62°", "energy_above_the_lowest_kj_per_mol": 2.2}
{"conformer": "3", "shape": "O1-C2-C3-C4 -113°; C2-C3-C4-C5 175°; C3-C4-C5-C6 -175°; C4-C5-C6-C7 170°; C3-C4-C10-C11 118°", "energy_above_the_lowest_kj_per_mol": 3.1}
{"conformer": "4", "shape": "O1-C2-C3-C4 135°; C2-C3-C4-C5 178°; C3-C4-C5-C6 -175°; C4-C5-C6-C7 170°; C3-C4-C10-C11 123°", "energy_above_the_lowest_kj_per_mol": 3.2}
{"conformer": "5", "shape": "O1-C2-C3-C4 -14°; C2-C3-C4-C5 162°; C3-C4-C5-C6 -75°; C4-C5-C6-C7 -172°; C3-C4-C10-C11 -76°", "energy_above_the_lowest_kj_per_mol": 5.9}

O=CC[C@@H](CC1CCC1)c1ccncc1:

{"conformer": "1", "shape": "O1-C2-C3-C4 6°; C2-C3-C4-C5 73°; C3-C4-C5-C6 -172°; C4-C5-C6-C7 171°; C3-C4-C10-C11 118°", "energy_above_the_lowest_kj_per_mol": 0.0}
{"conformer": "2", "shape": "O1-C2-C3-C4 7°; C2-C3-C4-C5 73°; C3-C4-C5-C6 -172°; C4-C5-C6-C7 -76°; C3-C4-C10-C11 119°", "energy_above_the_lowest_kj_per_mol": 2.2}
{"conformer": "3", "shape": "O1-C2-C3-C4 -13°; C2-C3-C4-C5 164°; C3-C4-C5-C6 -71°; C4-C5-C6-C7 -66°; C3-C4-C10-C11 -72°", "energy_above_the_lowest_kj_per_mol": 4.7}
{"conformer": "4", "shape": "O1-C2-C3-C4 134°; C2-C3-C4-C5 177°; C3-C4-C5-C6 -175°; C4-C5-C6-C7 170°; C3-C4-C10-C11 -56°", "energy_above_the_lowest_kj_per_mol": 4.7}
{"conformer": "5", "shape": "O1-C2-C3-C4 135°; C2-C3-C4-C5 177°; C3-C4-C5-C6 -174°; C4-C5-C6-C7 -78°; C3-C4-C10-C11 122°", "energy_above_the_lowest_kj_per_mol": 6.7}

O=CC[C@@H](C[C@@H]1CO1)C(=O)O:

{"conformer": "1", "shape": "O1-C2-C3-C4 -4°; C2-C3-C4-C5 173°; C3-C4-C5-C6 -66°; C4-C5-C6-C7 150°; C3-C4-C9-O10 -24°", "energy_above_the_lowest_kj_per_mol": 0.0}
{"conformer": "2", "shape": "O1-C2-C3-C4 -10°; C2-C3-C4-C5 -67°; C3-C4-C5-C6 -58°; C4-C5-C6-C7 148°; C3-C4-C9-O10 -147°", "energy_above_the_lowest_kj_per_mol": 1.6}
{"conformer": "3", "shape": "O1-C2-C3-C4 -8°; C2-C3-C4-C5 -64°; C3-C4-C5-C6 -56°; C4-C5-C6-C7 148°; C3-C4-C9-O10 32°", "energy_above_the_lowest_kj_per_mol": 2.4}
{"conformer": "4", "shape": "O1-C2-C3-C4 2°; C2-C3-C4-C5 178°; C3-C4-C5-C6 -179°; C4-C5-C6-C7 -97°; C3-C4-C9-O10 -41°", "energy_above_the_lowest_kj_per_mol": 3.6}
{"conformer": "5", "shape": "O1-C2-C3-C4 7°; C2-C3-C4-C5 160°; C3-C4-C5-C6 -170°; C4-C5-C6-C7 140°; C3-C4-C9-O10 -107°; hydrogen bond O11-H···O1 1.85 Å", "energy_above_the_lowest_kj_per_mol": 6.3}

O=CC[C@@H](C[C@H]1CO1)C(=O)O:

{"conformer": "1", "shape": "O1-C2-C3-C4 16°; C2-C3-C4-C5 64°; C3-C4-C5-C6 51°; C4-C5-C6-C7 -145°; C3-C4-C9-O10 -121°", "energy_above_the_lowest_kj_per_mol": 0.0}
{"conformer": "2", "shape": "O1-C2-C3-C4 11°; C2-C3-C4-C5 65°; C3-C4-C5-C6 56°; C4-C5-C6-C7 -148°; C3-C4-C9-O10 -12°", "energy_above_the_lowest_kj_per_mol": 1.8}
{"conformer": "3", "shape": "O1-C2-C3-C4 1°; C2-C3-C4-C5 68°; C3-C4-C5-C6 -136°; C4-C5-C6-C7 -130°; C3-C4-C9-O10 2°; hydrogen bond O11-H···O8 1.77 Å", "energy_above_the_lowest_kj_per_mol": 3.6}
{"conformer": "4", "shape": "O1-C2-C3-C4 -2°; C2-C3-C4-C5 175°; C3-C4-C5-C6 179°; C4-C5-C6-C7 -153°; C3-C4-C9-O10 -35°", "energy_above_the_lowest_kj_per_mol": 5.5}
{"conformer": "5", "shape": "O1-C2-C3-C4 -11°; C2-C3-C4-C5 -79°; C3-C4-C5-C6 53°; C4-C5-C6-C7 -146°; C3-C4-C9-O10 47°", "energy_above_the_lowest_kj_per_mol": 7.4}

O=CC[C@@H](C[C@@H]1CO1)c1ccccc1:

{"conformer": "1", "shape": "O1-C2-C3-C4 16°; C2-C3-C4-C5 85°; C3-C4-C5-C6 -56°; C4-C5-C6-C7 148°; C3-C4-C9-C10 -54°", "energy_above_the_lowest_kj_per_mol": 0.0}
{"conformer": "2", "shape": "O1-C2-C3-C4 6°; C2-C3-C4-C5 72°; C3-C4-C5-C6 -170°; C4-C5-C6-C7 -92°; C3-C4-C9-C10 123°", "energy_above_the_lowest_kj_per_mol": 2.1}
{"conformer": "3", "shape": "O1-C2-C3-C4 -12°; C2-C3-C4-C5 165°; C3-C4-C5-C6 -175°; C4-C5-C6-C7 -98°; C3-C4-C9-C10 117°", "energy_above_the_lowest_kj_per_mol": 2.9}
{"conformer": "4", "shape": "O1-C2-C3-C4 -119°; C2-C3-C4-C5 68°; C3-C4-C5-C6 -174°; C4-C5-C6-C7 137°; C3-C4-C9-C10 131°", "energy_above_the_lowest_kj_per_mol": 3.0}
{"conformer": "5", "shape": "O1-C2-C3-C4 0°; C2-C3-C4-C5 -57°; C3-C4-C5-C6 -61°; C4-C5-C6-C7 145°; C3-C4-C9-C10 91°", "energy_above_the_lowest_kj_per_mol": 5.8}

O=CC[C@@H](C[C@H]1CO1)c1ccccc1:

{"conformer": "1", "shape": "O1-C2-C3-C4 7°; C2-C3-C4-C5 69°; C3-C4-C5-C6 63°; C4-C5-C6-C7 -147°; C3-C4-C9-C10 -32°", "energy_above_the_lowest_kj_per_mol": 0.0}
{"conformer": "2", "shape": "O1-C2-C3-C4 5°; C2-C3-C4-C5 72°; C3-C4-C5-C6 -172°; C4-C5-C6-C7 91°; C3-C4-C9-C10 -62°", "energy_above_the_lowest_kj_per_mol": 3.0}
{"conformer": "3", "shape": "O1-C2-C3-C4 -9°; C2-C3-C4-C5 165°; C3-C4-C5-C6 65°; C4-C5-C6-C7 -143°; C3-C4-C9-C10 138°", "energy_above_the_lowest_kj_per_mol": 4.7}
{"conformer": "4", "shape": "O1-C2-C3-C4 134°; C2-C3-C4-C5 176°; C3-C4-C5-C6 63°; C4-C5-C6-C7 -150°; C3-C4-C9-C10 155°", "energy_above_the_lowest_kj_per_mol": 6.8}